## Electron affinities of radicals, computed (gas phase, 298.15 K, machine-learned potential, ±0.02 eV)

{"radical": "C=Cc1cc(-c2ccc([NH])cc2)on1", "anion": "C=Cc1cc(-c2ccc([NH-])cc2)on1", "electron_affinity_ev": 2.251}
{"radical": "CC(C)CC=Cc1cccc(C([NH])=O)c1", "anion": "CC(C)CC=Cc1cccc(C([NH-])=O)c1", "electron_affinity_ev": 3.084}
{"radical": "[C]#Cc1ccc(NC(C)=O)cn1", "anion": "[C-]#Cc1ccc(NC(C)=O)cn1", "electron_affinity_ev": 3.309}
{"radical": "C#Cc1ccc([N]C(C)=O)cn1", "anion": "C#Cc1ccc([N-]C(C)=O)cn1", "electron_affinity_ev": 3.083}
{"radical": "C#Cc1ccc(NC([CH2])=O)cn1", "anion": "C#Cc1ccc(NC([CH2-])=O)cn1", "electron_affinity_ev": 2.282}
{"radical": "[NH]C(=O)c1cc2ccc(C(F)(F)F)cc2o1", "anion": "[NH-]C(=O)c1cc2ccc(C(F)(F)F)cc2o1", "electron_affinity_ev": 3.490}